# Calculated dissociation curves (isolated molecules, molecules kept rigid in the shapes that they have in contact, zero with the same shapes far apart, ±0.1 kcal/mol)

## CC(=O)CCF and acetaldehyde, CC=O, C···C

distance (Å)  energy (kcal/mol)
2.78          -2.9
2.98          -5.4
3.18          -5.9
3.38          -5.6
3.58          -5.0
3.88          -3.9
4.18          -3.0
4.68          -2.0
5.18          -1.3
6.18          -0.6
7.18          -0.4
9.18          -0.1

## pyrrole, c1cc[nH]c1 and cyclopentadiene, C1=CCC=C1, N···C

distance (Å)  energy (kcal/mol)
2.93          -2.6
3.13          -4.8
3.33          -5.2
3.53          -5.0
3.73          -4.4
4.03          -3.4
4.33          -2.6
4.83          -1.6
5.33          -1.0
6.33          -0.4
7.33          -0.2
9.33          -0.1

## fluoroform, FC(F)F and [SiH4], F···Si

distance (Å)  energy (kcal/mol)
2.94          -0.3
3.14          -1.0
3.34          -1.1
3.54          -1.0
3.74          -0.9
4.04          -0.6
4.34          -0.4
4.84          -0.2
5.34          -0.1
6.34          -0.1
7.34          0.0
9.34          0.0

## C#CCC(N)=S and acetonitrile, CC#N, H···N

distance (Å)  energy (kcal/mol)
1.66          -3.9
1.86          -7.6
2.06          -8.5
2.26          -8.0
2.46          -7.1
2.76          -5.6
3.06          -4.3
3.56          -2.9
4.06          -1.9
5.06          -1.0
6.06          -0.6
8.06          -0.3